## Calculated vibrations (gas phase, harmonic)

### O=C(O)[C@@H]1CC[C@H](/C(=N\O)B(O)O)C1, C7H12BNO5

Vibrational wavenumbers, cm⁻¹: 22, 34, 43, 60, 109, 152, 174, 189, 210, 264, 279, 310, 370, 397, 434, 497, 524, 545, 575, 604, 608, 616, 656, 660, 718, 730, 763, 838, 893, 908, 965, 971, 987, 990, 1026, 1039, 1057, 1083, 1090, 1154, 1165, 1218, 1238, 1260, 1276, 1296, 1326, 1336, 1342, 1349, 1355, 1385, 1434, 1438, 1455, 1492, 1499, 1517, 1661, 1814, 3059, 3064, 3065, 3070, 3104, 3115, 3122, 3130, 3768, 3805, 3838, 3850
Zero-point energy: 546.6 kJ/mol
Entropy at 298.15 K (vibrations below 60 cm^-1 counted as 60): 496.1 J/(mol K)
Rotational constants (GHz): 1.157, 0.386, 0.341

### COC(=O)C1CCN(CN)CC1, C8H16N2O2

Vibrational wavenumbers, cm⁻¹: 27, 59, 95, 125, 153, 160, 204, 236, 271, 285, 305, 330, 389, 413, 454, 481, 495, 626, 687, 772, 785, 832, 835, 869, 890, 933, 963, 1006, 1017, 1044, 1076, 1080, 1135, 1145, 1156, 1164, 1184, 1186, 1215, 1230, 1247, 1296, 1321, 1330, 1343, 1357, 1374, 1379, 1394, 1413, 1416, 1427, 1479, 1483, 1487, 1496, 1497, 1501, 1509, 1513, 1665, 1793, 2908, 2912, 3023, 3045, 3055, 3058, 3064, 3067, 3071, 3107, 3108, 3111, 3146, 3178, 3516, 3607
Zero-point energy: 652.0 kJ/mol
Entropy at 298.15 K (vibrations below 60 cm^-1 counted as 60): 460.2 J/(mol K)
Rotational constants (GHz): 2.696, 0.417, 0.385

### O/N=C/NCC1CCCCC1, C8H16N2O

Vibrational wavenumbers, cm⁻¹: 37, 52, 126, 146, 184, 230, 249, 281, 309, 331, 377, 414, 438, 443, 451, 506, 560, 689, 796, 804, 857, 870, 910, 932, 954, 963, 973, 994, 1030, 1055, 1077, 1100, 1117, 1134, 1181, 1209, 1235, 1257, 1290, 1296, 1299, 1312, 1330, 1350, 1373, 1387, 1389, 1390, 1406, 1407, 1440, 1480, 1486, 1491, 1493, 1497, 1510, 1540, 1712, 2994, 3000, 3016, 3022, 3023, 3030, 3043, 3058, 3065, 3074, 3074, 3080, 3098, 3147, 3649, 3862
Zero-point energy: 636.3 kJ/mol
Entropy at 298.15 K (vibrations below 60 cm^-1 counted as 60): 438.4 J/(mol K)
Rotational constants (GHz): 2.055, 0.517, 0.498

### COCCO/C=C/C(=O)O, C6H10O4

Vibrational wavenumbers, cm⁻¹: 42, 63, 74, 108, 118, 177, 190, 223, 232, 344, 380, 442, 514, 566, 570, 681, 748, 841, 863, 939, 985, 998, 1034, 1113, 1163, 1182, 1193, 1207, 1242, 1243, 1266, 1294, 1310, 1359, 1372, 1399, 1455, 1486, 1502, 1514, 1525, 1538, 1680, 1796, 2995, 3002, 3035, 3042, 3059, 3099, 3148, 3226, 3243, 3788
Zero-point energy: 428.3 kJ/mol
Entropy at 298.15 K (vibrations below 60 cm^-1 counted as 60): 441.6 J/(mol K)
Rotational constants (GHz): 5.018, 0.395, 0.368

### COCCO/C=C\C(=O)O, C6H10O4

Vibrational wavenumbers, cm⁻¹: 22, 55, 88, 97, 113, 170, 228, 269, 348, 366, 374, 404, 543, 598, 649, 729, 759, 826, 848, 880, 945, 955, 1010, 1064, 1133, 1146, 1183, 1190, 1237, 1261, 1272, 1282, 1342, 1391, 1413, 1438, 1445, 1483, 1499, 1502, 1507, 1522, 1689, 1814, 2985, 3005, 3028, 3062, 3066, 3136, 3152, 3199, 3237, 3710
Zero-point energy: 428.7 kJ/mol
Entropy at 298.15 K (vibrations below 60 cm^-1 counted as 60): 435.1 J/(mol K)
Rotational constants (GHz): 2.607, 0.608, 0.558

### O=C(O)OCc1ccc(F)cc1, C8H7FO3

Vibrational wavenumbers, cm⁻¹: 29, 55, 80, 131, 218, 259, 357, 375, 422, 426, 488, 520, 557, 591, 645, 678, 727, 780, 809, 831, 849, 871, 906, 964, 981, 1009, 1036, 1089, 1118, 1178, 1224, 1247, 1268, 1291, 1323, 1350, 1389, 1446, 1453, 1500, 1556, 1646, 1660, 1812, 3094, 3155, 3184, 3202, 3218, 3220, 3820
Zero-point energy: 371.1 kJ/mol
Entropy at 298.15 K (vibrations below 60 cm^-1 counted as 60): 421.5 J/(mol K)
Rotational constants (GHz): 2.194, 0.471, 0.447